Enthalpies of isomers of C11H13NO2, calculated (gas phase, 298.15 K, machine-learned potential, ±3 kJ/mol)

isomer: ΔH relative to the lowest isomer listed (kJ/mol)
NC(=O)COc1cccc(C2CC2)c1: 62.2
O=C(O)c1cccc(NCC2CC2)c1: 30.8
CC(=O)CNc1cccc(C(C)=O)c1: 0.0